**Conformers, calculated (isolated molecules, atoms numbered as in the SMILES, hydrogens last, ±0.1 kcal/mol)**

**C[C@H](C1CCOCC1)[C@@H]1CCC[C@H]1S**

{"conformer": "1", "shape": "C1-C2-C3-C4 58°; C1-C2-C9-C10 68°; C12-C13-S14-H36 62°; C2 on C3 equatorial", "energy_above_the_lowest_kcal_per_mol": 0.00}
{"conformer": "2", "shape": "C1-C2-C3-C4 177°; C1-C2-C9-C10 55°; C12-C13-S14-H36 60°; C2 on C3 equatorial", "energy_above_the_lowest_kcal_per_mol": 0.88}
{"conformer": "3", "shape": "C1-C2-C3-C4 -71°; C1-C2-C9-C10 -48°; C12-C13-S14-H36 -64°; C2 on C3 equatorial", "energy_above_the_lowest_kcal_per_mol": 1.93}
{"conformer": "4", "shape": "C1-C2-C3-C4 -72°; C1-C2-C9-C10 -49°; C12-C13-S14-H36 61°; C2 on C3 equatorial", "energy_above_the_lowest_kcal_per_mol": 2.84}
{"conformer": "5", "shape": "C1-C2-C3-C4 -51°; C1-C2-C9-C10 178°; C12-C13-S14-H36 -58°; C2 on C3 equatorial", "energy_above_the_lowest_kcal_per_mol": 3.10}

**C[C@H](C1CCOCC1)[C@@H]1CCC[C@@H]1S**

{"conformer": "1", "shape": "C1-C2-C3-C4 -59°; C1-C2-C9-C10 -60°; C12-C13-S14-H36 58°; C2 on C3 equatorial", "energy_above_the_lowest_kcal_per_mol": 0.00}
{"conformer": "2", "shape": "C1-C2-C3-C4 -78°; C1-C2-C9-C10 -52°; C12-C13-S14-H36 53°; C2 on C3 equatorial", "energy_above_the_lowest_kcal_per_mol": 2.31}
{"conformer": "3", "shape": "C1-C2-C3-C4 56°; C1-C2-C9-C10 56°; C12-C13-S14-H36 -60°; C2 on C3 equatorial", "energy_above_the_lowest_kcal_per_mol": 3.66}
{"conformer": "4", "shape": "C1-C2-C3-C4 -66°; C1-C2-C9-C10 53°; C12-C13-S14-H36 168°; C2 on C3 equatorial", "energy_above_the_lowest_kcal_per_mol": 4.94}
{"conformer": "5", "shape": "C1-C2-C3-C4 69°; C1-C2-C9-C10 52°; C12-C13-S14-H36 168°; C2 on C3 equatorial", "energy_above_the_lowest_kcal_per_mol": 4.98}

**C[C@H]([C@H]1CCOCOC1)[C@H](C#N)/N=N/c1ccc2ccccc2c1**

{"conformer": "1", "shape": "C1-C2-C3-C4 -65°; C1-C2-C10-C11 47°; C2-C10-N13-N14 -108°; N13-N14-C15-C16 -162°", "energy_above_the_lowest_kcal_per_mol": 0.00}
{"conformer": "2", "shape": "C1-C2-C3-C4 153°; C1-C2-C10-C11 -58°; C2-C10-N13-N14 -117°; N13-N14-C15-C16 -170°", "energy_above_the_lowest_kcal_per_mol": 1.23}
{"conformer": "3", "shape": "C1-C2-C3-C4 159°; C1-C2-C10-C11 49°; C2-C10-N13-N14 -102°; N13-N14-C15-C16 6°", "energy_above_the_lowest_kcal_per_mol": 1.26}
{"conformer": "4", "shape": "C1-C2-C3-C4 -64°; C1-C2-C10-C11 -179°; C2-C10-N13-N14 -106°; N13-N14-C15-C16 -177°", "energy_above_the_lowest_kcal_per_mol": 1.46}
{"conformer": "5", "shape": "C1-C2-C3-C4 40°; C1-C2-C10-C11 54°; C2-C10-N13-N14 -95°; N13-N14-C15-C16 6°", "energy_above_the_lowest_kcal_per_mol": 1.61}